**Computed conformers (isolated molecules, atoms numbered as in the SMILES, hydrogens last, ±0.4 kJ/mol)**

CC(=O)[C@@H]1CCCO[C@@H]1N[C@@H]1CCNCN1:

| conformer | shape | energy above the lowest (kJ/mol) |
| --- | --- | --- |
| 1 | C1-C2-C4-C5 -46°; O8-C9-N10-C11 82°; C9-N10-C11-C12 -148°; C2 on C4 equatorial; N10 on C9 axial; N10 on C11 equatorial | 0.0 |
| 2 | C1-C2-C4-C5 177°; O8-C9-N10-C11 66°; C9-N10-C11-C12 -158° | 11.0 |
| 3 | C1-C2-C4-C5 -168°; O8-C9-N10-C11 90°; C9-N10-C11-C12 -175° | 13.4 |
| 4 | C1-C2-C4-C5 52°; O8-C9-N10-C11 142°; C9-N10-C11-C12 -177°; hydrogen bond N16-H···O3 2.28 Å | 16.6 |
| 5 | C1-C2-C4-C5 20°; O8-C9-N10-C11 54°; C9-N10-C11-C12 47°; hydrogen bond N16-H···O8 2.26 Å | 19.3 |

CC(=O)[C@@H]1CCCO[C@@H]1N[C@H]1CCNCN1:

| conformer | shape | energy above the lowest (kJ/mol) |
| --- | --- | --- |
| 1 | C1-C2-C4-C5 -49°; O8-C9-N10-C11 58°; C9-N10-C11-C12 60°; C2 on C4 axial; N10 on C9 equatorial; N10 on C11 equatorial; hydrogen bond N10-H···O3 2.11 Å | 0.0 |
| 2 | C1-C2-C4-C5 -79°; O8-C9-N10-C11 59°; C9-N10-C11-C12 61°; C2 on C4 axial; N10 on C9 equatorial; N10 on C11 equatorial; hydrogen bond N10-H···O3 2.28 Å | 1.6 |
| 3 | C1-C2-C4-C5 -167°; O8-C9-N10-C11 59°; C9-N10-C11-C12 62°; C2 on C4 axial; N10 on C9 equatorial; N10 on C11 equatorial | 3.1 |
| 4 | C1-C2-C4-C5 61°; O8-C9-N10-C11 175°; C9-N10-C11-C12 -177°; C2 on C4 axial; N10 on C9 equatorial; N10 on C11 equatorial | 6.8 |
| 5 | C1-C2-C4-C5 -171°; O8-C9-N10-C11 68°; C9-N10-C11-C12 152°; C2 on C4 axial; N10 on C9 equatorial; N10 on C11 axial; hydrogen bond N16-H···O8 2.28 Å | 11.9 |

CC(=O)[C@@H]1CCCO[C@H]1N[C@H]1CCNCN1:

| conformer | shape | energy above the lowest (kJ/mol) |
| --- | --- | --- |
| 1 | C1-C2-C4-C5 -131°; O8-C9-N10-C11 -68°; C9-N10-C11-C12 165°; C2 on C4 equatorial; N10 on C9 equatorial; N10 on C11 equatorial | 0.0 |
| 2 | C1-C2-C4-C5 -127°; O8-C9-N10-C11 -88°; C9-N10-C11-C12 -83°; C2 on C4 equatorial; N10 on C9 equatorial; N10 on C11 equatorial | 6.3 |
| 3 | C1-C2-C4-C5 80°; O8-C9-N10-C11 -63°; C9-N10-C11-C12 84°; C2 on C4 equatorial; N10 on C9 equatorial; N10 on C11 equatorial | 6.9 |
| 4 | C1-C2-C4-C5 82°; O8-C9-N10-C11 -58°; C9-N10-C11-C12 176°; C2 on C4 equatorial; N10 on C9 equatorial; N10 on C11 equatorial | 12.0 |
| 5 | C1-C2-C4-C5 -169°; O8-C9-N10-C11 -56°; C9-N10-C11-C12 -51°; C2 on C4 axial; N10 on C9 axial; N10 on C11 equatorial | 16.0 |

CC(=O)[C@@H]1CCCS[C@@H]2[C@@H]1[C@@H]1OCCCC[C@@H]1CN2CN1CC1:

| conformer | shape | energy above the lowest (kJ/mol) |
| --- | --- | --- |
| 1 | C1-C2-C4-C5 -153°; C18-N19-C20-N21 66°; N19-C20-N21-C22 -100° | 0.0 |
| 2 | C1-C2-C4-C5 -157°; C18-N19-C20-N21 -71°; N19-C20-N21-C22 -85° | 8.6 |
| 3 | C1-C2-C4-C5 -160°; C18-N19-C20-N21 64°; N19-C20-N21-C22 85° | 11.4 |
| 4 | C1-C2-C4-C5 -160°; C18-N19-C20-N21 -61°; N19-C20-N21-C22 -108° | 19.5 |
| 5 | C1-C2-C4-C5 -164°; C18-N19-C20-N21 -109°; N19-C20-N21-C22 30°; S8 on C9 equatorial; C4 on C10 equatorial; O12 on C11 equatorial; C16 on C17 axial; C20 on N19 equatorial | 21.8 |

CC(=O)[C@@H]1CCCS[C@@H]2[C@H]1[C@H]1OCCCC[C@H]1CN2CN1CC1:

| conformer | shape | energy above the lowest (kJ/mol) |
| --- | --- | --- |
| 1 | C1-C2-C4-C5 -97°; C18-N19-C20-N21 175°; N19-C20-N21-C22 -85°; S8 on C9 axial; C4 on C10 equatorial; O12 on C11 equatorial; C16 on C17 axial; C20 on N19 equatorial | 0.0 |
| 2 | C1-C2-C4-C5 -95°; C18-N19-C20-N21 66°; N19-C20-N21-C22 -166° | 1.1 |
| 3 | C1-C2-C4-C5 -64°; C18-N19-C20-N21 69°; N19-C20-N21-C22 153°; S8 on C9 axial; C4 on C10 equatorial; O12 on C11 equatorial; C16 on C17 axial; C20 on N19 equatorial | 5.6 |
| 4 | C1-C2-C4-C5 -96°; C18-N19-C20-N21 174°; N19-C20-N21-C22 175°; S8 on C9 axial; C4 on C10 equatorial; O12 on C11 equatorial; C16 on C17 axial; C20 on N19 equatorial | 6.9 |
| 5 | C1-C2-C4-C5 69°; C18-N19-C20-N21 71°; N19-C20-N21-C22 -164° | 9.4 |

CC(=O)[C@@H]1CCCSCO1:

| conformer | shape | energy above the lowest (kJ/mol) |
| --- | --- | --- |
| 1 | C1-C2-C4-C5 149° | 0.0 |
| 2 | C1-C2-C4-C5 134° | 1.4 |
| 3 | C1-C2-C4-C5 127° | 4.3 |
| 4 | C1-C2-C4-C5 106° | 7.9 |
| 5 | C1-C2-C4-C5 -177° | 8.4 |